Calculated geometry (gas phase, Å, at the energy minimum):

19
C5H12O2
C -0.495 -0.450 -1.589
H -1.468 -0.053 -1.896
H 0.252 1.534 -1.155
C -0.593 -1.024 -0.178
C -0.009 0.173 1.995
H 0.611 0.956 -2.777
H 0.378 -1.443 0.092
O 1.180 0.719 1.418
C 0.544 0.652 -1.733
H 1.859 0.276 -0.386
H -0.392 0.851 2.761
H -1.963 -0.322 1.359
H -1.221 0.967 0.442
C -1.028 -0.008 0.893
H 1.828 0.851 2.111
H 0.212 -0.791 2.461
O 1.839 0.228 -1.347
H -0.242 -1.255 -2.280
H -1.291 -1.861 -0.192
SMILES: OCCCCCO

33
C10H17F3N2O
C -1.086 2.364 1.189
C -1.717 -0.808 -2.393
O 0.644 -0.944 -1.030
C -1.766 -0.640 -0.888
H -2.302 1.322 -1.274
H -1.895 2.074 1.877
F -0.904 0.049 -3.008
H 2.371 -1.745 -2.802
H -0.096 1.148 3.400
H 2.013 -1.850 0.231
H 1.561 1.712 3.147
H 3.536 -2.437 -1.663
C 0.639 1.441 2.634
C -0.463 -1.056 -0.161
C -0.857 1.234 0.210
H 3.193 -0.701 -1.640
N 0.191 2.596 1.861
C 1.643 -1.923 -0.797
H 1.682 0.478 1.014
H 1.174 -0.621 2.308
H -2.579 -1.295 -0.565
F -2.945 -0.598 -2.908
H -1.384 3.280 0.678
N -2.048 0.746 -0.483
H -0.059 1.533 -0.480
C 0.877 0.245 1.713
H -1.204 -0.258 1.667
F -1.359 -2.049 -2.737
H -0.543 -2.082 0.206
C -0.408 -0.013 0.953
H 0.127 3.406 2.460
H 1.209 -2.920 -0.929
C 2.756 -1.687 -1.787
SMILES: CCO[C@H]1[C@H]2CCNC[C@@H]2N[C@H]1C(F)(F)F